Computed electron affinities of radicals (gas phase, 298.15 K, from a machine-learned potential, ±0.02 eV):

radical: anion, electron affinity (eV)
CSC(C)[CH]C(=O)O: CSC(C)[CH-]C(=O)O, 2.062
CSC(C)CC([O])=O: CSC(C)CC(=O)[O-], 3.597